Deprotonation enthalpies of OB(O)CC=S, calculated (gas phase, 298.15 K, machine-learned potential, ±1.8 kJ/mol)

ion formed: atom | deprotonation enthalpy (kJ/mol)
- [O-]B(O)CC=S: O | 1453.2